Reaction thermochemistry, computed (gas phase, 298.15 K, from a machine-learned potential, ±1.1 kcal/mol)

reaction: ΔH (kcal/mol) | ΔG (kcal/mol)
CC(C)(C)C(Sc1ncns1)c1cccc2oc3ccccc3c12 + C → CC(C)(C)C + c1ccc2c(c1)oc1cccc(CSc3ncns3)c12: 2.6 | 0.9
CC(C)(C)C(Sc1ncns1)c1cccc2oc3ccccc3c12 + O[N+](=O)[O-] → CC(C)(C)C(Sc1ncns1)c1cccc2oc3c([N+](=O)[O-])cccc3c12 + O: -24.7 | -23.1
CC(C)(C)C(c1c[nH]cn1)S(N)(=O)=O + O[N+](=O)[O-] → CC(C)(C)C(c1c[nH]c([N+](=O)[O-])n1)S(N)(=O)=O + O: -25.6 | -23.9
CC(C)(C)C(c1c[nH]cn1)S(N)(=O)=O + ClCl → CC(C)(C)C(Cl)(c1c[nH]cn1)S(N)(=O)=O + Cl: -23.0 | -21.2